# Conformers, computed (isolated molecules, atoms numbered as in the SMILES, hydrogens last, ±0.004 eV)

## CC(C)(C)[C@H]1COC(=O)[C@@H]1Oc1ccccc1

| conformer | shape | relative energy (eV) |
| --- | --- | --- |
| 1 | C1-C2-C5-C6 -64°; C8-C10-O11-C12 96°; C10-O11-C12-C13 -28° | 0.000 |
| 2 | C1-C2-C5-C6 64°; C8-C10-O11-C12 89°; C10-O11-C12-C13 162° | 0.034 |
| 3 | C1-C2-C5-C6 64°; C8-C10-O11-C12 85°; C10-O11-C12-C13 -10° | 0.036 |

## CP(C)N/C=C/c1cnc2ncc(S)nc2n1

| conformer | shape | relative energy (eV) |
| --- | --- | --- |
| 1 | C1-P2-N4-C5 -50°; P2-N4-C5-C6 -178°; C5-C6-C7-C8 -178°; C12-C13-S14-H29 -179° | 0.000 |
| 2 | C1-P2-N4-C5 -131°; P2-N4-C5-C6 -178°; C5-C6-C7-C8 -179°; C12-C13-S14-H29 -180° | 0.006 |
| 3 | C1-P2-N4-C5 149°; P2-N4-C5-C6 -1°; C5-C6-C7-C8 -179°; C12-C13-S14-H29 180° | 0.041 |
| 4 | C1-P2-N4-C5 129°; P2-N4-C5-C6 179°; C5-C6-C7-C8 -3°; C12-C13-S14-H29 179° | 0.058 |
| 5 | C1-P2-N4-C5 -52°; P2-N4-C5-C6 0°; C5-C6-C7-C8 -180°; C12-C13-S14-H29 180° | 0.078 |

## CP(C)N/C=C\c1cnc2ncc(S)nc2n1

| conformer | shape | relative energy (eV) |
| --- | --- | --- |
| 1 | C1-P2-N4-C5 127°; P2-N4-C5-C6 180°; C5-C6-C7-C8 -180°; C12-C13-S14-H29 180°; hydrogen bond N4-H···N17 1.94 Å | 0.000 |
| 2 | C1-P2-N4-C5 -127°; P2-N4-C5-C6 177°; C5-C6-C7-C8 -178°; C12-C13-S14-H29 1°; hydrogen bond N4-H···N17 1.93 Å | 0.025 |
| 3 | C1-P2-N4-C5 -49°; P2-N4-C5-C6 -178°; C5-C6-C7-C8 179°; C12-C13-S14-H29 -1°; hydrogen bond N4-H···N17 1.97 Å | 0.115 |

## CN(C)CC(=O)Cc1ccc(Cl)cc1

| conformer | shape | relative energy (eV) |
| --- | --- | --- |
| 1 | C1-N2-C4-C5 71°; N2-C4-C5-O6 -139°; C4-C5-C7-C8 63°; C5-C7-C8-C9 78° | 0.000 |
| 2 | C1-N2-C4-C5 75°; N2-C4-C5-O6 -137°; C4-C5-C7-C8 -98°; C5-C7-C8-C9 -63° | 0.019 |
| 3 | C1-N2-C4-C5 71°; N2-C4-C5-O6 -140°; C4-C5-C7-C8 -180°; C5-C7-C8-C9 -80° | 0.081 |

## CCOc1c(CNC(C)=O)cc2nc(N)ccc2c1CC

| conformer | shape | relative energy (eV) |
| --- | --- | --- |
| 1 | C1-C2-O3-C4 176°; C2-O3-C4-C5 -92°; C4-C5-C6-N7 -59°; C5-C6-N7-C8 -120°; C6-N7-C8-C9 178° | 0.000 |
| 2 | C1-C2-O3-C4 -171°; C2-O3-C4-C5 94°; C4-C5-C6-N7 -95°; C5-C6-N7-C8 130°; C6-N7-C8-C9 -180° | 0.026 |
| 3 | C1-C2-O3-C4 80°; C2-O3-C4-C5 -108°; C4-C5-C6-N7 -59°; C5-C6-N7-C8 -104°; C6-N7-C8-C9 173° | 0.069 |
| 4 | C1-C2-O3-C4 -69°; C2-O3-C4-C5 111°; C4-C5-C6-N7 60°; C5-C6-N7-C8 108°; C6-N7-C8-C9 -175° | 0.069 |
| 5 | C1-C2-O3-C4 -168°; C2-O3-C4-C5 107°; C4-C5-C6-N7 -70°; C5-C6-N7-C8 -84°; C6-N7-C8-C9 176° | 0.083 |

## CCO/C(=C(/NC)c1cn[nH]n1)[C@H]1CC[C@H](CN)OC1

| conformer | shape | relative energy (eV) |
| --- | --- | --- |
| 1 | C1-C2-O3-C4 -175°; C2-O3-C4-C5 -79°; C4-C5-N6-C7 -74°; C4-C5-C8-C9 -15°; O3-C4-C13-C14 -61°; C4 on C13 equatorial; C17 on C16 equatorial | 0.000 |
| 2 | C1-C2-O3-C4 60°; C2-O3-C4-C5 -120°; C4-C5-N6-C7 93°; C4-C5-C8-C9 -8°; O3-C4-C13-C14 -89°; C4 on C13 equatorial; C17 on C16 equatorial | 0.105 |
| 3 | C1-C2-O3-C4 -145°; C2-O3-C4-C5 -35°; C4-C5-N6-C7 106°; C4-C5-C8-C9 148°; O3-C4-C13-C14 -73°; C4 on C13 equatorial; C17 on C16 equatorial | 0.117 |
| 4 | C1-C2-O3-C4 86°; C2-O3-C4-C5 -101°; C4-C5-N6-C7 -47°; C4-C5-C8-C9 -19°; O3-C4-C13-C14 -1°; C4 on C13 equatorial; C17 on C16 equatorial; hydrogen bond N6-H···N12 2.17 Å | 0.165 |
| 5 | C1-C2-O3-C4 -177°; C2-O3-C4-C5 -80°; C4-C5-N6-C7 -73°; C4-C5-C8-C9 -14°; O3-C4-C13-C14 -66° | 0.241 |